**Tautomers (calculated, gas phase, 298.15 K, from a machine-learned potential, ±1.5 kJ/mol)**

{"tautomer_a": "[N-]=[N+]=CC(=O)CC=O", "tautomer_b": "[N-]=[N+]=CC(O)=CC=O", "delta_h_a_to_b_kj_per_mol": -7.2, "delta_g_a_to_b_kj_per_mol": -0.8}
{"tautomer_a": "[N-]=[N+]=CC(=O)CC=O", "tautomer_b": "[N-]=[N+]=CC(=O)C=CO", "delta_h_a_to_b_kj_per_mol": -19.6, "delta_g_a_to_b_kj_per_mol": -13.9}
{"tautomer_a": "[N-]=[N+]=CC(=O)CO", "tautomer_b": "[N-]=[N+]=CC(O)C=O", "delta_h_a_to_b_kj_per_mol": 50.2, "delta_g_a_to_b_kj_per_mol": 48.2}
{"tautomer_a": "[N-]=[N+]=CC(=O)CO", "tautomer_b": "[N-]=[N+]=CC(O)=CO", "delta_h_a_to_b_kj_per_mol": 64.5, "delta_g_a_to_b_kj_per_mol": 62.4}
{"tautomer_a": "[N-]=[N+]=CC(=O)C[N+](=O)[O-]", "tautomer_b": "[N-]=[N+]=CC(O)=C[N+](=O)[O-]", "delta_h_a_to_b_kj_per_mol": 12.3, "delta_g_a_to_b_kj_per_mol": 17.2}
{"tautomer_a": "[N-]=[N+]=CC(=O)C[N+](=O)[O-]", "tautomer_b": "[N-]=[N+]=CC(O)=C=[N+]([O-])O", "delta_h_a_to_b_kj_per_mol": 206.9, "delta_g_a_to_b_kj_per_mol": 208.9}
{"tautomer_a": "[N-]=[N+]=CC(=O)C[N+](=O)[O-]", "tautomer_b": "[N-]=[N+]=CC(=O)C=[N+]([O-])O", "delta_h_a_to_b_kj_per_mol": 23.2, "delta_g_a_to_b_kj_per_mol": 28.4}